**Calculated bonds broken and formed (gas phase, 298.15 K, bond dissociation enthalpies in kJ/mol, from a machine-learned potential, ±2 kJ/mol)**

CCC=CC(=O)CCC + BrBr → CCC=CC(=O)CC(C)Br + Br
Broken: C-H in CCC=CC(=O)CCC 413.4, Br-Br in BrBr 192.5
Formed: C-Br in CCC=CC(=O)CC(C)Br 297.8, H-Br in Br 364.7
ΔH = 605.9 - 662.5 = -56.6 kJ/mol